Calculated geometry (isolated molecules, Å, at the energy minimum)

24
C8H6N6O3S
O -2.233 1.859 0.861
S -2.212 1.179 -0.389
O -3.168 1.424 -1.411
H -1.863 -0.612 2.164
C 2.473 0.223 -0.633
C -2.172 -0.517 -0.042
H -2.173 -3.772 -0.427
C 2.730 0.623 0.676
H 0.015 2.170 1.374
H -0.766 1.243 -2.084
N 3.563 -0.450 -1.118
C -2.154 -2.722 -0.204
H 4.550 0.240 1.738
N 1.311 0.478 -1.245
H -2.448 -1.559 -2.023
O -1.972 -2.398 1.110
N 3.978 0.163 0.916
N -0.754 1.502 -1.105
C -2.282 -1.610 -0.962
C 0.750 1.591 0.837
N 4.454 -0.477 -0.178
C 0.467 1.160 -0.494
C -1.983 -1.053 1.191
N 1.891 1.315 1.448
SMILES: O=S(=O)(Nc1cnc2[nH]nnc2n1)c1ccoc1